Calculated bond lengths and angles (gas phase, atoms numbered as in the SMILES, hydrogens last)

O=C(NCS(=O)(=O)[C@@H]1C[C@@H]1Br)Nc1nncc2c1CNCO2

bond: length (Å)
O1=C2: 1.219
C2-N3: 1.350
N3-C4: 1.426
C4-S5: 1.799
S5=O6: 1.433
S5=O7: 1.433
S5-C8: 1.758
C8-C9: 1.512
C9-C10: 1.487
C10-Br11: 1.906
C2-N12: 1.400
N12-C13: 1.385
C13:N14: 1.326
N14:N15: 1.339
N15:C16: 1.314
C16:C17: 1.407
C17:C18: 1.376
C18-C19: 1.505
C19-N20: 1.459
N20-C21: 1.422
C21-O22: 1.448
C10-C8: 1.498
C18:C13: 1.411
O22-C17: 1.346

angle: value (degrees)
O1-C2-N3: 125.0
O1-C2-N12: 118.6
N3-C2-N12: 116.4
C2-N3-C4: 120.5
N3-C4-S5: 113.4
C4-S5-O6: 106.7
C4-S5-O7: 108.1
C4-S5-C8: 104.0
O6-S5-O7: 120.6
O6-S5-C8: 109.2
O7-S5-C8: 107.0
S5-C8-C9: 117.5
S5-C8-C10: 124.1
C9-C8-C10: 59.2

Cc1nncnc1C(=O)N/C=N/OC(N)=O

bond: length (Å)
C1-C2: 1.493
C2:N3: 1.338
N3:N4: 1.328
N4:C5: 1.327
C5:N6: 1.333
N6:C7: 1.325
C7-C8: 1.506
C8=O9: 1.213
C8-N10: 1.367
N10-C11: 1.376
C11=N12: 1.275
N12-O13: 1.408
O13-C14: 1.379
C14-N15: 1.349
C14=O16: 1.199
C7:C2: 1.407

angle: value (degrees)
C1-C2-N3: 115.7
C1-C2-C7: 125.3
N3-C2-C7: 119.0
C2-N3-N4: 120.2
N3-N4-C5: 118.2
N4-C5-N6: 125.9
C5-N6-C7: 115.8
N6-C7-C8: 116.3
N6-C7-C2: 120.9
C8-C7-C2: 122.8
C7-C8-O9: 123.1
C7-C8-N10: 113.0
O9-C8-N10: 123.9
C8-N10-C11: 121.8